Computed conformers (gas phase, atoms numbered as in the SMILES, hydrogens last, ±0.1 kcal/mol)

**C=C[C@@H]1CCC[C@H](C=C)N1**

conformer,shape,relative energy (kcal/mol)
1,C1-C2-C3-C4 -117°; C6-C7-C8-C9 118°; C2 on C3 equatorial; C8 on C7 equatorial,0.00
2,C1-C2-C3-C4 112°; C6-C7-C8-C9 117°; C2 on C3 equatorial; C8 on C7 equatorial,0.37
3,C1-C2-C3-C4 112°; C6-C7-C8-C9 -112°; C2 on C3 equatorial; C8 on C7 equatorial,0.75
4,C1-C2-C3-C4 -6°; C6-C7-C8-C9 119°; C2 on C3 equatorial; C8 on C7 equatorial,1.75
5,C1-C2-C3-C4 132°; C6-C7-C8-C9 -132°; C2 on C3 equatorial; C8 on C7 equatorial,1.90

**CC/N=C/C=C\c1ccc(C(F)(F)F)cc1**

conformer,shape,relative energy (kcal/mol)
1,C1-C2-N3-C4 120°; N3-C4-C5-C6 175°; C5-C6-C7-C8 140°; C9-C10-C11-F12 -164°,0.00
2,C1-C2-N3-C4 -122°; N3-C4-C5-C6 -175°; C5-C6-C7-C8 42°; C9-C10-C11-F12 149°,0.00
3,C1-C2-N3-C4 119°; N3-C4-C5-C6 -176°; C5-C6-C7-C8 -140°; C9-C10-C11-F12 -130°,0.00
4,C1-C2-N3-C4 116°; N3-C4-C5-C6 -176°; C5-C6-C7-C8 43°; C9-C10-C11-F12 45°,0.01
5,C1-C2-N3-C4 117°; N3-C4-C5-C6 173°; C5-C6-C7-C8 141°; C9-C10-C11-F12 -170°,0.01

**CC/N=C\C=C/c1ccc(C(F)(F)F)cc1**

conformer,shape,relative energy (kcal/mol)
1,C1-C2-N3-C4 98°; N3-C4-C5-C6 165°; C5-C6-C7-C8 -38°; C9-C10-C11-F12 9°,0.00
2,C1-C2-N3-C4 98°; N3-C4-C5-C6 166°; C5-C6-C7-C8 145°; C9-C10-C11-F12 117°,0.02
3,C1-C2-N3-C4 -169°; N3-C4-C5-C6 165°; C5-C6-C7-C8 145°; C9-C10-C11-F12 -177°,0.09
4,C1-C2-N3-C4 -89°; N3-C4-C5-C6 164°; C5-C6-C7-C8 144°; C9-C10-C11-F12 69°,0.26

**COc1nc(C(C)(C)C)co1**

conformer,shape,relative energy (kcal/mol)
1,C1-O2-C3-N4 0°; N4-C5-C6-C7 59°,0.00
2,C1-O2-C3-N4 -1°; N4-C5-C6-C7 0°,2.79
3,C1-O2-C3-N4 180°; N4-C5-C6-C7 180°,3.21
4,C1-O2-C3-N4 180°; N4-C5-C6-C7 120°,6.00

**CC(C)CCBr**

conformer,shape,relative energy (kcal/mol)
1,C1-C2-C4-C5 60°; C2-C4-C5-Br6 62°,0.00
2,C1-C2-C4-C5 62°; C2-C4-C5-Br6 176°,0.46
3,C1-C2-C4-C5 -63°; C2-C4-C5-Br6 180°,1.25
4,C1-C2-C4-C5 175°; C2-C4-C5-Br6 90°,2.22
5,C1-C2-C4-C5 -61°; C2-C4-C5-Br6 87°,2.89

**COCC(=O)C(=O)C[SiH3]**

conformer,shape,relative energy (kcal/mol)
1,C1-O2-C3-C4 77°; O2-C3-C4-O5 -2°; C3-C4-C6-O7 0°; C4-C6-C8-Si9 -87°,0.00
2,C1-O2-C3-C4 77°; O2-C3-C4-O5 -4°; C3-C4-C6-O7 3°; C4-C6-C8-Si9 88°,0.07
3,C1-O2-C3-C4 77°; O2-C3-C4-O5 -4°; C3-C4-C6-O7 13°; C4-C6-C8-Si9 -67°,0.35
4,C1-O2-C3-C4 180°; O2-C3-C4-O5 -1°; C3-C4-C6-O7 0°; C4-C6-C8-Si9 86°,0.83
5,C1-O2-C3-C4 -166°; O2-C3-C4-O5 -128°; C3-C4-C6-O7 41°; C4-C6-C8-Si9 81°,1.04